**Conformers of C=C/C=C(\C(=C)C)C(=O)C1CC1, computed (gas phase, atoms numbered as in the SMILES, hydrogens last, ±0.1 kcal/mol)**

conformer: shape, ΔE (kcal/mol)
1: C1-C2-C3-C4 179°; C3-C4-C5-C6 -66°; C3-C4-C8-O9 -15°; C4-C8-C10-C11 142°, 0.00
2: C1-C2-C3-C4 -180°; C3-C4-C5-C6 71°; C3-C4-C8-O9 172°; C4-C8-C10-C11 -151°, 0.60